## Bonds broken and formed (computed, isolated molecules, 298.15 K, bond dissociation enthalpies in kcal/mol, ±0.5 kcal/mol)

C=CC(OC#N)OC(F)(F)F + Br → C=CC(Br)OC(F)(F)F + N#CO; broken C-O in C=CC(OC#N)OC(F)(F)F 51.6, Br-H in Br 87.2; formed C-Br in C=CC(Br)OC(F)(F)F 52.5, O-H in N#CO 85.9; ΔH 138.8 - 138.4 = 0.4 kcal/mol

C=CC(S)OC#N + Cl → C=CC(S)(Cl)OC#N + [H][H]; broken C-H in C=CC(S)OC#N 84.0, Cl-H in Cl 103.0; formed C-Cl in C=CC(S)(Cl)OC#N 64.5, H-H in [H][H] 104.1; ΔH 187.0 - 168.6 = 18.4 kcal/mol

C=CCOC#N + O → N#COCO + C=C; broken C-C in C=CCOC#N 102.7, O-H in O 118.6; formed C-O in N#COCO 101.9, C-H in C=C 110.5; ΔH 221.3 - 212.4 = 8.9 kcal/mol